**Isomers (computed, gas phase, 298.15 K, ±0.3 kcal/mol)**

C13H13NO2:

{"isomer": "C=C[C@@H](O/C=C/CC#N)Oc1ccccc1", "delta_h_relative_to_the_lowest_isomer_listed_kcal_per_mol": 0.2}
{"isomer": "C=C[C@@H](O/C=C\\CC#N)Oc1ccccc1", "delta_h_relative_to_the_lowest_isomer_listed_kcal_per_mol": 0.0}

C14H16N2OS:

{"isomer": "C[C@@](CS)(C/C=N/O)c1cnc2ccccc2c1", "delta_h_relative_to_the_lowest_isomer_listed_kcal_per_mol": 0.4}
{"isomer": "C[C@@](CS)(C/C=N\\O)c1cnc2ccccc2c1", "delta_h_relative_to_the_lowest_isomer_listed_kcal_per_mol": 0.0}

C15H21F:

{"isomer": "CC[C@@H]1CC[C@@H](F)[C@@H](Cc2ccccc2)C1", "delta_h_relative_to_the_lowest_isomer_listed_kcal_per_mol": 1.5}
{"isomer": "CC[C@@H]1CC[C@H](F)[C@@H](Cc2ccccc2)C1", "delta_h_relative_to_the_lowest_isomer_listed_kcal_per_mol": 1.5}
{"isomer": "CC[C@@H]1CC[C@H](F)[C@H](Cc2ccccc2)C1", "delta_h_relative_to_the_lowest_isomer_listed_kcal_per_mol": 0.0}
{"isomer": "CC[C@@H]1CC[C@@H](F)[C@H](Cc2ccccc2)C1", "delta_h_relative_to_the_lowest_isomer_listed_kcal_per_mol": 0.0}

C7H9NO2:

{"isomer": "C#CC/C=N/CC(=O)OC", "delta_h_relative_to_the_lowest_isomer_listed_kcal_per_mol": 40.7}
{"isomer": "CC(=O)[C@@H]1C[C@H](C#N)CO1", "delta_h_relative_to_the_lowest_isomer_listed_kcal_per_mol": 3.0}
{"isomer": "C=CC[C@@H](C#N)OC(C)=O", "delta_h_relative_to_the_lowest_isomer_listed_kcal_per_mol": 2.8}
{"isomer": "COc1ccnc(CO)c1", "delta_h_relative_to_the_lowest_isomer_listed_kcal_per_mol": 0.0}